Relaxed molecules, computed positions (Å). Atoms in no particular order

H1: at (0.075, 2.352, -0.355)
C2: at (-1.122, 0.497, -0.497)
H3: at (-1.277, -1.574, -2.692)
H4: at (-2.940, 1.742, -0.802)
H5: at (1.959, -0.928, -0.918)
H6: at (0.371, 0.538, -2.026)
H7: at (-1.647, -0.155, 0.188)
C8: at (1.285, -0.265, 2.929)
C9: at (-0.096, -0.178, -1.347)
C10: at (1.476, -0.143, 1.449)
H11: at (-1.677, 1.928, -2.101)
O12: at (0.322, -3.464, -1.261)
C13: at (-1.903, 1.642, -1.084)
H14: at (1.922, 0.448, 3.437)
H15: at (0.242, -0.065, 3.168)
O16: at (0.826, -1.137, 0.800)
H17: at (1.509, -1.279, 3.251)
C18: at (0.928, -1.083, -0.606)
O19: at (2.100, 0.713, 0.882)
C20: at (-0.856, 1.903, -0.041)
N21: at (-0.548, -1.404, -2.020)
C22: at (0.231, -2.268, -1.301)
H23: at (-1.182, 2.182, 0.948)

SMILES: CC(=O)O[C@H]1C(=O)N[C@H]1C1CC1

C1: at (-0.838, -1.587, 0.440)
H2: at (-1.358, -0.997, 1.192)
C3: at (1.569, 0.583, 0.050)
H4: at (-1.926, 3.323, 0.892)
O5: at (0.218, -1.341, -1.934)
N6: at (0.210, 0.700, -0.388)
S7: at (-0.707, -0.602, -1.050)
C8: at (-1.297, 2.547, 0.535)
C9: at (-0.551, 1.704, 0.111)
H10: at (1.675, -0.919, -1.136)
H11: at (-1.416, -2.473, 0.184)
O12: at (2.212, -0.459, -0.454)
O13: at (2.048, 1.381, 0.793)
H14: at (0.161, -1.862, 0.768)

SMILES: C#CN(C(=O)O)[S@](C)=O

H1: at (1.741, -1.259, -0.685)
C2: at (1.205, -0.153, 3.409)
H3: at (-2.729, 2.055, -0.875)
C4: at (-0.839, 1.076, -0.541)
H5: at (0.322, 2.455, -1.736)
H6: at (1.316, 0.252, 4.399)
H7: at (0.865, 2.355, -0.059)
H8: at (-2.003, 1.440, -2.343)
C9: at (1.275, -0.353, -0.296)
O10: at (0.752, -1.568, 1.745)
C11: at (-0.479, -2.542, -1.061)
H12: at (1.880, 1.482, 2.013)
H13: at (-1.057, 0.924, 0.518)
O14: at (0.252, -0.122, -2.369)
H15: at (-1.354, -3.183, -1.123)
H16: at (-2.769, 0.318, -1.202)
H17: at (0.038, -2.546, -2.021)
H18: at (0.183, -2.919, -0.281)
C19: at (1.498, 0.488, 2.162)
C20: at (-0.079, -0.178, -0.996)
H21: at (-0.616, 3.215, -0.449)
H22: at (1.915, 0.475, -0.587)
O23: at (-0.960, -1.246, -0.742)
H24: at (-0.569, -0.005, -2.853)
C25: at (1.203, -0.409, 1.185)
C26: at (0.760, -1.392, 3.093)
H27: at (0.425, -2.229, 3.677)
C28: at (-0.011, 2.345, -0.704)
C29: at (-2.165, 1.218, -1.284)

SMILES: CO[C@](O)(Cc1ccco1)C(C)C

C1: at (-2.849, 0.110, 1.650)
C2: at (0.905, 0.122, -1.301)
C3: at (-2.130, -0.342, 0.421)
F4: at (-3.542, -0.529, 3.802)
H5: at (-0.595, 1.125, 0.490)
H6: at (0.710, 0.320, -3.418)
H7: at (1.369, -0.094, 0.786)
C8: at (1.757, 0.096, -0.204)
H9: at (-3.894, 0.339, 1.440)
C10: at (-1.040, 0.277, -0.018)
H11: at (-2.388, 1.002, 2.072)
H12: at (3.788, 0.267, 0.448)
O13: at (-0.450, -0.080, -1.195)
C14: at (3.122, 0.286, -0.403)
C15: at (-2.852, -0.941, 2.731)
C16: at (3.630, 0.484, -1.681)
H17: at (-2.516, -1.192, -0.125)
H18: at (4.690, 0.627, -1.828)
C19: at (2.763, 0.490, -2.771)
C20: at (1.400, 0.313, -2.587)
F21: at (-1.615, -1.237, 3.148)
F22: at (-3.414, -2.082, 2.313)
H23: at (3.150, 0.638, -3.769)

SMILES: FC(F)(F)C/C=C/Oc1ccccc1

H1: at (-2.256, 2.002, -0.245)
H2: at (-0.624, -1.574, 1.698)
H3: at (0.477, -2.279, -0.820)
H4: at (2.063, -1.841, 0.958)
H5: at (-1.162, 2.970, -1.266)
H6: at (-3.236, -2.051, -1.168)
C7: at (1.133, -1.272, 0.955)
H8: at (0.535, 0.749, 1.453)
H9: at (1.697, 0.005, 2.565)
O10: at (-1.653, -0.980, -1.979)
C11: at (2.772, 2.489, 1.458)
C12: at (0.610, -1.247, -0.490)
O13: at (-1.837, -0.584, 0.539)
O14: at (0.252, -1.975, 1.803)
O15: at (-0.603, 1.033, -1.051)
P16: at (-0.981, -0.439, -0.649)
H17: at (1.316, -0.761, -1.163)
H18: at (-2.866, -2.324, -2.892)
H19: at (2.933, 2.362, 2.527)
H20: at (3.587, 3.079, 1.045)
C21: at (-2.447, -2.172, -1.904)
H22: at (-1.827, -3.026, -1.634)
C23: at (1.423, 0.117, 1.516)
S24: at (2.784, 0.898, 0.620)
H25: at (-2.272, 1.800, -2.016)
C26: at (-1.651, 2.009, -1.149)
H27: at (1.832, 3.008, 1.286)

SMILES: COP(=O)(C[C@H](O)CSC)OC

N1: at (-0.827, -1.294, 2.216)
H2: at (-2.144, 0.141, -0.072)
C3: at (-0.037, -0.004, -4.149)
H4: at (1.367, 2.431, 2.578)
C5: at (1.093, -0.657, -0.670)
H6: at (1.903, 0.090, 2.051)
C7: at (0.683, 1.822, 1.996)
Cl8: at (-0.969, 2.359, 2.406)
C9: at (-0.070, -0.526, 1.527)
H10: at (-2.121, 0.394, -2.539)
C11: at (-1.227, 0.097, -2.009)
H12: at (2.014, -0.723, -2.612)
C13: at (0.871, 0.347, 2.304)
H14: at (1.994, -0.955, -0.151)
C15: at (-0.079, -0.423, 0.048)
H16: at (0.724, 0.155, 3.365)
C17: at (-1.239, -0.045, -0.630)
C18: at (-0.051, -0.148, -2.721)
O19: at (-1.663, -2.075, 1.411)
C20: at (1.111, -0.530, -2.051)
H21: at (-2.133, -2.600, 2.062)
N22: at (-0.024, 0.114, -5.301)
H23: at (0.824, 2.030, 0.939)

SMILES: N#Cc1ccc(/C(CCCl)=N\O)cc1

O1: at (-2.222, 5.416, -0.993)
H2: at (1.700, -5.563, 0.267)
H3: at (2.214, -5.046, 1.865)
N4: at (-1.133, 4.896, -1.179)
H5: at (-2.999, 3.355, -0.093)
N6: at (0.631, -2.636, 0.618)
C7: at (0.383, 1.541, -0.615)
C8: at (-2.067, 2.829, -0.227)
H9: at (1.524, -0.748, 0.684)
O10: at (-0.163, 5.454, -1.667)
C11: at (-0.586, -0.577, 0.365)
H12: at (-2.731, 0.950, 0.578)
H13: at (0.489, -5.028, 1.449)
O14: at (2.771, -3.084, 0.098)
H15: at (1.332, 1.049, -0.770)
C16: at (-0.980, 3.486, -0.784)
H17: at (-0.253, -2.928, 0.998)
C18: at (0.732, -1.285, 0.155)
C19: at (-0.692, 0.853, -0.050)
H20: at (1.058, 3.426, -1.427)
C21: at (1.495, -4.861, 1.072)
H22: at (0.997, -1.251, -0.906)
C23: at (-1.913, 1.502, 0.141)
O24: at (-1.533, -1.157, 0.857)
C25: at (0.244, 2.871, -0.987)
C26: at (1.705, -3.462, 0.552)

SMILES: CC(=O)NCC(=O)c1ccc([N+](=O)[O-])cc1

C1: at (0.146, 0.600, -1.952)
H2: at (-1.911, 0.155, 0.769)
O3: at (1.767, -1.278, 0.802)
C4: at (1.141, -0.997, 4.473)
H5: at (0.958, 2.383, -1.075)
C6: at (-0.716, 2.830, -2.341)
C7: at (0.924, -0.853, 3.013)
H8: at (-0.882, -0.970, -2.987)
C9: at (0.667, -0.581, 0.200)
C10: at (-1.691, 2.315, -3.190)
C11: at (-0.833, 0.095, -2.806)
C12: at (0.195, 1.976, -1.729)
H13: at (-2.670, -1.512, 0.531)
H14: at (-2.497, 0.539, -4.084)
H15: at (-0.462, -2.453, 0.036)
C16: at (-1.745, 0.946, -3.423)
H17: at (0.528, 0.375, 0.714)
H18: at (2.684, -1.882, 2.476)
C19: at (1.104, -0.314, -1.241)
H20: at (-0.661, 3.894, -2.160)
F21: at (2.267, -1.657, 4.776)
F22: at (1.211, 0.198, 5.083)
H23: at (-2.399, 2.977, -3.667)
C24: at (1.805, -1.351, 2.142)
F25: at (0.130, -1.657, 5.061)
H26: at (0.017, -0.346, 2.733)
H27: at (1.191, -1.266, -1.764)
H28: at (2.098, 0.135, -1.202)
C29: at (-1.783, -0.895, 0.542)
C30: at (-0.583, -1.401, 0.272)

SMILES: C=C[C@H](Cc1ccccc1)O/C=C/C(F)(F)F